**Reaction enthalpies from bond strengths (calculated, isolated molecules, 298.15 K, bond dissociation enthalpies in kJ/mol, ±3 kJ/mol)**

N#CC1CC(CN)CO1 + hydrogen sulfide (S) -> NS + CC1COC(C#N)C1: ΔH 37 kJ/mol
  broken: N-C in N#CC1CC(CN)CO1 361, S-H in hydrogen sulfide (S) 380
  formed: N-S in NS 279, C-H in CC1COC(C#N)C1 425

NCCNC(=O)c1cccc(CN)c1 + methane (C) -> methylamine (CN) + Cc1cccc(C(=O)NCCN)c1: ΔH 17 kJ/mol
  broken: N-C in NCCNC(=O)c1cccc(CN)c1 307, C-H in methane (C) 438
  formed: N-C in methylamine (CN) 352, C-H in Cc1cccc(C(=O)NCCN)c1 376

Cc1ccc2ccc(N(C)C)nc2c1 + chloromethane (CCl) -> methane (C) + CN(C)c1ccc2ccc(CCl)cc2n1: ΔH -13 kJ/mol
  broken: H-C in Cc1ccc2ccc(N(C)C)nc2c1 373, C-Cl in chloromethane (CCl) 350
  formed: H-C in methane (C) 438, C-Cl in CN(C)c1ccc2ccc(CCl)cc2n1 298

COC(=O)C1CCC(OC(F)(F)F)CC1 + chloromethane (CCl) -> methane (C) + COC(=O)C1(Cl)CCC(OC(F)(F)F)CC1: ΔH -20 kJ/mol
  broken: H-C in COC(=O)C1CCC(OC(F)(F)F)CC1 383, C-Cl in chloromethane (CCl) 350
  formed: H-C in methane (C) 438, C-Cl in COC(=O)C1(Cl)CCC(OC(F)(F)F)CC1 315